Calculated reaction energies (isolated molecules, 298.15 K, ±0.7 kcal/mol)

reaction,type,reaction enthalpy (kcal/mol)
CC(C)C1CCC(=O)C(Cl)C1 + C = CC1CCC(=O)C(Cl)C1 + CCC,exchange of groups with methane,2.5
CC(C)C1CCC(=O)C(Cl)C1 = CC(C)C1C=CC(=O)CC1 + Cl,loss of hydrogen chloride,9.6
CC(C)C1CCC(=O)C(Cl)C1 + CN = CN=C1CCC(C(C)C)CC1Cl + O,imine formation with methylamine,-2.1
CC(C)C1CCC(=O)C(Cl)C1 + [H][H] = CC(C)C1CCC(O)C(Cl)C1,hydrogenation of the C=O bond,-19.7
CC(C)C1CCC(=O)C(Cl)C1 + O = CC(C)C1CCC(O)(O)C(Cl)C1,hydration of the carbonyl group,-9.9
CC(C)C1CCC(=O)C(Cl)C1 + NO = CC(C)C1CCC(=NO)C(Cl)C1 + O,oxime formation,-12.5
CC(C)C1CCC(=O)C(Cl)C1 + ClCl = CC(C)C1CCC(=O)C(Cl)(Cl)C1 + Cl,chlorination of a saturated carbon,-26.2
CC(C)C1CCC(=O)C(Cl)C1 + O = CC(C)C1CCC(=O)C(O)C1 + Cl,exchange of chlorine for hydroxyl,0.8